Electron affinities of radicals (computed, isolated molecules, 298.15 K, from a machine-learned potential, ±2 kJ/mol):

| radical | anion | electron affinity (kJ/mol) |
| --- | --- | --- |
| CC(C)(C)C=CC=C[NH] | CC(C)(C)C=CC=C[NH-] | 132.2 |
| CCN1CCN([S])CC1 | CCN1CCN([S-])CC1 | 133.0 |
| NC(=O)[CH]SSCC=O | NC(=O)[CH-]SSCC=O | 254.2 |
| NC(=O)CSS[CH]C=O | NC(=O)CSS[CH-]C=O | 298.2 |
| [NH]C(=O)CSSCC=O | [NH-]C(=O)CSSCC=O | 323.1 |